# Calculated geometry (gas phase, Å, at the energy minimum)

30
C10H18O2
H 2.2139 1.1482 -0.7298
H -0.0098 -2.8000 -2.2425
H 0.7843 1.6538 -1.6134
H -0.0476 0.9748 2.9833
H -2.0767 -1.2903 -1.2136
H -2.3446 -2.9350 0.3396
H -1.5444 1.0378 -0.6959
C -1.3914 -2.6467 0.7924
C 1.4369 2.3093 2.0070
H -1.5852 -1.9302 1.5941
C 0.3199 1.9981 1.0550
O -0.5109 -2.1245 -0.1771
C -1.0570 -1.0290 -0.9061
O -0.1948 -2.1073 -2.8845
H 1.7945 -0.3420 -2.7122
C -0.1920 -0.8964 -2.1520
H 1.6893 -1.2392 -1.2017
H -0.9153 -3.5263 1.2161
H 1.7645 3.3330 2.1022
C 1.2185 -0.4507 -1.7934
C -1.0589 0.2608 -0.0962
H 0.8051 -0.0570 0.8997
H -0.5185 2.7336 2.9853
H -1.6624 0.1451 0.8059
C 1.1988 0.8491 -0.9959
C 0.0723 1.9510 2.5348
H 2.2187 1.5697 2.1055
H -0.6527 -0.1491 -2.8022
C 0.3526 0.7158 0.2678
H -0.1071 2.8435 0.5277
SMILES: CO[C@H]1C[C@H](C2CC2)CC[C@H]1O

30
C10H18O2
H -0.4169 1.5781 2.1660
H 2.9725 -0.8225 -1.4444
C -0.8650 -2.8044 0.6395
H -2.0827 -2.0703 2.3475
H -1.6601 2.7420 0.3809
H 0.2243 0.1439 -1.5128
H -1.8441 1.2509 -0.5216
O -0.0826 2.7474 -1.6994
H -0.0517 -3.0829 1.2948
C -1.1900 1.7806 0.1743
C 0.8406 0.7079 -0.8000
H -3.0514 -2.4333 0.8492
H 1.7224 0.4839 1.1219
C -0.2742 -0.3441 1.2121
C -1.1461 -1.3385 0.4804
C 1.0483 -0.0896 0.4800
C -2.0886 -2.1952 1.2739
H 1.5336 -1.0423 0.2615
H 0.7940 2.5966 0.1654
C 2.6604 -0.0273 -2.1244
H -1.9672 0.7869 1.9293
H 3.5373 0.3630 -2.6330
H 1.9712 -0.4460 -2.8637
H -1.0058 -3.4536 -0.2110
O 2.0659 1.0505 -1.4351
C 0.1419 2.0212 -0.5060
H -0.0367 -0.7921 2.1823
H -1.5027 -1.0341 -0.4948
H 0.7545 2.7424 -2.1733
C -1.0013 0.9811 1.4605
SMILES: CO[C@H]1C[C@H](C2CC2)CC[C@@H]1O

30
C10H18O2
H 0.3750 -0.7019 2.6301
H -1.0741 -1.1648 1.7558
H 1.8001 -1.6758 0.8296
C -0.0321 -0.8532 1.6293
H 1.1725 -0.0141 -3.6042
C 0.2666 -0.8321 -1.2801
C -0.0068 0.4661 0.8597
C 0.7426 -1.9442 0.8990
H -0.4584 1.1991 -1.1163
O -0.2400 -1.1249 -2.5749
H 0.8706 2.0864 2.9144
H -1.2363 3.7069 1.3161
H -0.3768 0.8118 -3.3235
H 0.6864 -2.8931 1.4319
C 0.2077 -2.1344 -0.5049
H 0.7120 -3.1111 -2.0758
H 0.4051 3.1926 0.7200
H 1.3224 -0.5386 -1.3707
C -0.5177 0.2581 -0.5667
C -0.4405 2.9794 1.3584
H -1.8515 1.3167 1.6788
H 1.0360 0.8050 0.8028
H -1.5717 -0.0359 -0.5391
C -0.7962 1.5363 1.5657
C -0.1600 2.3131 2.6804
C 0.0890 -0.1514 -3.5415
H -0.7671 2.5925 3.5274
O 0.9714 -3.1355 -1.1498
H -0.8461 -2.4407 -0.4553
H -0.2822 -0.5119 -4.4966
SMILES: CO[C@H]1C[C@@H](C2CC2)CC[C@@H]1O

12
C5H4O3
C -0.3838 -0.2132 -2.1803
C -0.1547 0.7736 1.3504
C -0.2013 0.0289 -0.7680
C -0.6303 1.0438 0.0375
O 1.1807 -1.1162 2.1436
H -0.2895 1.3458 2.2483
O 0.5237 -0.8716 -0.0209
H -0.9808 0.5692 -2.6790
C 0.5308 -0.3975 1.2317
O 0.0580 -1.1646 -2.7892
H -1.2186 1.8860 -0.2836
H 1.5658 -1.8840 1.7095
SMILES: O=Cc1ccc(O)o1

19
C7H8N2O2
H -3.0440 1.3059 1.4182
N -3.5679 -0.6019 -1.0207
H -2.8078 -0.3217 2.0148
C -1.0670 0.5383 1.1211
C 1.8557 -1.0133 0.0992
C 1.5237 1.2722 -1.0959
C -0.3081 0.1977 0.0826
N 1.9891 -1.6340 -1.0932
H 1.4722 2.3490 -0.8660
H 1.4949 0.8640 0.9927
H -0.6108 0.9604 2.0083
H 2.4662 -2.5178 -1.0972
C -3.1352 -0.1799 -0.0357
C 1.1905 0.3667 0.0723
H -0.7509 -0.2409 -0.8054
C -2.5580 0.3548 1.1959
H 1.9209 -1.0921 -1.9390
O 2.1606 -1.5082 1.1659
O 1.7760 0.9007 -2.2178
SMILES: N#CC/C=C/[C@H](C=O)C(N)=O

19
C7H8N2O2
C 0.6171 -0.1762 0.5868
C -1.9876 1.1730 -0.3060
H -2.7363 1.8113 -0.7695
C 1.4591 -1.2097 -0.1569
H 1.2705 -2.8558 -1.3111
H -2.1647 1.1953 0.7703
N 0.7613 -2.2138 -0.7301
C 0.5356 1.0679 -0.2544
H -0.5328 2.5588 -1.2412
N -2.3009 -1.2981 -1.1159
H -0.3706 -0.5631 0.8266
O 0.6574 0.3848 2.9098
C -0.5937 1.6626 -0.6403
H -0.2417 -2.1770 -0.8093
H 1.4857 1.4933 -0.5537
C -2.2036 -0.1993 -0.7689
O 2.6706 -1.1053 -0.2070
H 2.3853 0.2671 1.8674
C 1.2894 0.1843 1.9033
SMILES: N#CC/C=C\[C@H](C=O)C(N)=O